Conformers, computed (isolated molecules, atoms numbered as in the SMILES, hydrogens last, machine-learned potential, ±0.4 kJ/mol)

**C(=C/c1nc[nH]n1)/OC[C@@H]1C[C@H]2NCC[C@H]2O1**

conformer: shape | energy above the lowest (kJ/mol)
1: C1-C2-C3-N4 -1°; C2-C1-O8-C9 176°; C1-O8-C9-C10 169°; O8-C9-C10-C11 48° | 0.00
2: C1-C2-C3-N4 -176°; C2-C1-O8-C9 -154°; C1-O8-C9-C10 86°; O8-C9-C10-C11 53° | 4.54
3: C1-C2-C3-N4 -179°; C2-C1-O8-C9 -170°; C1-O8-C9-C10 -172°; O8-C9-C10-C11 -62° | 9.80
4: C1-C2-C3-N4 179°; C2-C1-O8-C9 -161°; C1-O8-C9-C10 -174°; O8-C9-C10-C11 -62° | 10.42
5: C1-C2-C3-N4 -180°; C2-C1-O8-C9 -166°; C1-O8-C9-C10 90°; O8-C9-C10-C11 -71° | 11.71

**C(=C/c1nc[nH]n1)/c1ccc2scnc2c1**

1: C1-C2-C3-N4 8°; C2-C1-C8-C9 41° | 0.00
2: C1-C2-C3-N4 11°; C2-C1-C8-C9 -141° | 0.09
3: C1-C2-C3-N4 -5°; C2-C1-C8-C9 90° | 4.38

**C(=C\c1nc[nH]n1)/c1ccc2scnc2c1**

1: C1-C2-C3-N4 -1°; C2-C1-C8-C9 -1° | 0.00
2: C1-C2-C3-N4 -1°; C2-C1-C8-C9 177° | 1.15
3: C1-C2-C3-N4 180°; C2-C1-C8-C9 -8° | 4.49
4: C1-C2-C3-N4 180°; C2-C1-C8-C9 -180° | 5.88

**C(=C\c1ncc2cccnc2n1)/c1ccccc1**

1: C1-C2-C3-N4 0°; C2-C1-C13-C14 0° | 0.00
2: C1-C2-C3-N4 -179°; C2-C1-C13-C14 180° | 1.71

**C(=C\c1ncc[nH]1)/c1cnn[nH]1**

1: C1-C2-C3-N4 0°; C2-C1-C8-C9 0° | 0.00
2: C1-C2-C3-N4 0°; C2-C1-C8-C9 179° | 1.69
3: C1-C2-C3-N4 -179°; C2-C1-C8-C9 0° | 5.75

**C(=C/c1nccc2ccncc12)/COc1cscn1**

1: C1-C2-C3-N4 -51°; C2-C1-C13-O14 -117°; C1-C13-O14-C15 71°; C13-O14-C15-C16 -161° | 0.00
2: C1-C2-C3-N4 -11°; C2-C1-C13-O14 -171°; C1-C13-O14-C15 -179°; C13-O14-C15-C16 -1° | 1.14
3: C1-C2-C3-N4 -32°; C2-C1-C13-O14 -149°; C1-C13-O14-C15 75°; C13-O14-C15-C16 -177° | 2.86
4: C1-C2-C3-N4 17°; C2-C1-C13-O14 157°; C1-C13-O14-C15 76°; C13-O14-C15-C16 -179° | 2.90